Enthalpies of isomers of C4H7FO, calculated (isolated molecules, 298.15 K, from a machine-learned potential, ±1.2 kJ/mol)

isomer: enthalpy above the lowest of these (kJ/mol)
C[C@@H](C=O)CF: 0
C/C(O)=C/CF: 14
C=C[C@@H](O)CF: 45
C/C=C\OCF: 52
C[C@@H](F)[C@@H]1CO1: 82